Computed conformers (isolated molecules, atoms numbered as in the SMILES, hydrogens last, from a machine-learned potential, ±0.4 kJ/mol):

CC(C)C(c1ccccc1)C(C)C

{"conformer": "1", "shape": "C1-C2-C4-C5 58°; C2-C4-C5-C6 -129°; C2-C4-C11-C12 175°", "relative_energy_kj_per_mol": 0.00}
{"conformer": "2", "shape": "C1-C2-C4-C5 58°; C2-C4-C5-C6 -122°; C2-C4-C11-C12 90°", "relative_energy_kj_per_mol": 13.40}
{"conformer": "3", "shape": "C1-C2-C4-C5 -78°; C2-C4-C5-C6 106°; C2-C4-C11-C12 -177°", "relative_energy_kj_per_mol": 17.17}
{"conformer": "4", "shape": "C1-C2-C4-C5 -46°; C2-C4-C5-C6 -95°; C2-C4-C11-C12 -42°", "relative_energy_kj_per_mol": 18.91}

CN(C)C#CCN

{"conformer": "1", "shape": "C5-C6-N7-H16 -58°", "relative_energy_kj_per_mol": 0.00}
{"conformer": "2", "shape": "C5-C6-N7-H16 57°", "relative_energy_kj_per_mol": 3.12}
{"conformer": "3", "shape": "C5-C6-N7-H16 56°", "relative_energy_kj_per_mol": 5.44}

C(=N/C1CCSCC1)/c1cc2ccncc2c2c1CC2

{"conformer": "1", "shape": "C1-N2-C3-C4 116°; N2-C1-C9-C10 -132°; N2 on C3 equatorial", "relative_energy_kj_per_mol": 0.00}
{"conformer": "2", "shape": "C1-N2-C3-C4 119°; N2-C1-C9-C10 -135°; N2 on C3 equatorial", "relative_energy_kj_per_mol": 0.12}
{"conformer": "3", "shape": "C1-N2-C3-C4 114°; N2-C1-C9-C10 -128°; N2 on C3 equatorial", "relative_energy_kj_per_mol": 0.13}
{"conformer": "4", "shape": "C1-N2-C3-C4 109°; N2-C1-C9-C10 -46°; N2 on C3 axial", "relative_energy_kj_per_mol": 3.97}
{"conformer": "5", "shape": "C1-N2-C3-C4 111°; N2-C1-C9-C10 85°; N2 on C3 equatorial", "relative_energy_kj_per_mol": 5.07}

C(=N\C1CCSCC1)/c1cc2ccncc2c2c1CC2

{"conformer": "1", "shape": "C1-N2-C3-C4 118°; N2-C1-C9-C10 180°; N2 on C3 equatorial", "relative_energy_kj_per_mol": 0.00}
{"conformer": "2", "shape": "C1-N2-C3-C4 120°; N2-C1-C9-C10 -1°; N2 on C3 equatorial", "relative_energy_kj_per_mol": 5.59}
{"conformer": "3", "shape": "C1-N2-C3-C4 -63°; N2-C1-C9-C10 -180°; N2 on C3 equatorial", "relative_energy_kj_per_mol": 11.52}

CO[C@@H](Cc1ccc2c(c1)SCCC2)Cc1cccc(CO)n1

{"conformer": "1", "shape": "C1-O2-C3-C4 165°; O2-C3-C4-C5 -157°; C3-C4-C5-C6 60°; O2-C3-C15-C16 -177°; C3-C15-C16-C17 -67°", "relative_energy_kj_per_mol": 0.00}
{"conformer": "2", "shape": "C1-O2-C3-C4 73°; O2-C3-C4-C5 175°; C3-C4-C5-C6 65°; O2-C3-C15-C16 156°; C3-C15-C16-C17 126°; hydrogen bond O22-H···N23 1.96 Å", "relative_energy_kj_per_mol": 1.59}
{"conformer": "3", "shape": "C1-O2-C3-C4 83°; O2-C3-C4-C5 -167°; C3-C4-C5-C6 -113°; O2-C3-C15-C16 173°; C3-C15-C16-C17 134°; hydrogen bond O22-H···N23 1.95 Å", "relative_energy_kj_per_mol": 7.62}
{"conformer": "4", "shape": "C1-O2-C3-C4 161°; O2-C3-C4-C5 70°; C3-C4-C5-C6 116°; O2-C3-C15-C16 173°; C3-C15-C16-C17 -71°; hydrogen bond O22-H···N23 1.98 Å", "relative_energy_kj_per_mol": 8.49}
{"conformer": "5", "shape": "C1-O2-C3-C4 153°; O2-C3-C4-C5 -69°; C3-C4-C5-C6 84°; O2-C3-C15-C16 -67°; C3-C15-C16-C17 80°; hydrogen bond O22-H···N23 1.97 Å", "relative_energy_kj_per_mol": 9.08}

O=C(n1cnnn1)[C@@]12C[C@@H](C(F)(F)F)C[C@@H]1[C@H](NO)c1nn[nH]c12

{"conformer": "1", "shape": "O1-C2-N3-C4 3°; O1-C2-C8-C9 -110°; C9-C10-C11-F12 -61°; C16-C17-N18-O19 88°; C17-N18-O19-H34 -141°", "relative_energy_kj_per_mol": 0.00}
{"conformer": "2", "shape": "O1-C2-N3-C4 3°; O1-C2-C8-C9 -117°; C9-C10-C11-F12 174°; C16-C17-N18-O19 81°; C17-N18-O19-H34 -132°", "relative_energy_kj_per_mol": 4.85}
{"conformer": "3", "shape": "O1-C2-N3-C4 2°; O1-C2-C8-C9 -110°; C9-C10-C11-F12 -61°; C16-C17-N18-O19 175°; C17-N18-O19-H34 89°", "relative_energy_kj_per_mol": 8.57}
{"conformer": "4", "shape": "O1-C2-N3-C4 3°; O1-C2-C8-C9 -112°; C9-C10-C11-F12 59°; C16-C17-N18-O19 59°; C17-N18-O19-H34 123°", "relative_energy_kj_per_mol": 10.04}
{"conformer": "5", "shape": "O1-C2-N3-C4 2°; O1-C2-C8-C9 108°; C9-C10-C11-F12 59°; C16-C17-N18-O19 86°; C17-N18-O19-H34 -139°", "relative_energy_kj_per_mol": 11.84}